Distorted molecules, calculated positions (Å) and forces (kcal/mol/Å, ±0.2). Atoms in the order of the SMILES, hydrogens last

**CC(=O)/C=C\[C@H]1C[C@H]1N**

Energy above the relaxed shape: 53.0 kcal/mol

{"atoms": ["C", "C", "O", "C", "C", "C", "C", "C", "N", "H", "H", "H", "H", "H", "H", "H", "H", "H", "H", "H"],
 "positions": [[3.151, -0.013, -1.723], [1.829, -0.432, -1.076], [1.252, -1.395, -1.647], [1.36, 0.505, -0.159], [0.163, 0.506, 0.501], [-0.823, -0.561, 0.387], [-1.74, -1.056, 1.457], [-2.286, -0.156, 0.577], [-2.448, 1.239, 1.064], [3.457, -0.956, -2.496], [3.956, -0.174, -1.098], [3.062, 0.974, -2.229], [2.107, 1.252, 0.062], [-0.005, 1.383, 1.291], [-0.631, -1.243, -0.43], [-1.267, -0.55, 2.462], [-1.829, -2.192, 1.582], [-3.171, -0.531, -0.058], [-3.241, 1.288, 1.617], [-2.558, 1.827, 0.238]],
 "forces": [[-13.5, -73.9, -75.8], [14.3, -54.3, -109.7], [5.6, 30.7, 45.7], [-37.6, 23.0, 56.4], [22.6, 33.6, 47.7], [-13.2, 4.2, -53.4], [101.3, -55.1, 159.3], [-81.7, 62.0, -57.9], [39.7, -27.4, -42.6], [-29.3, 66.1, 32.5], [40.3, 18.8, 42.5], [9.6, -18.2, 10.8], [-6.8, 8.7, 3.6], [3.4, -49.2, -44.6], [0.5, 0.0, 0.5], [-42.8, -32.8, -47.0], [-9.5, 46.7, -12.7], [42.9, 11.9, 8.9], [-42.7, 6.0, 25.6], [-3.1, -0.7, 10.2]]}

**C=CN[C@H](C#N)C=C**

Energy above the relaxed shape: 16.9 kcal/mol

{"atoms": ["C", "C", "N", "C", "C", "N", "C", "C", "H", "H", "H", "H", "H", "H", "H", "H"],
 "positions": [[1.367, -1.777, 1.366], [1.789, -0.935, 0.483], [1.156, 0.105, -0.041], [-0.337, 0.248, 0.202], [-1.091, -0.86, -0.412], [-1.685, -1.723, -0.857], [-0.821, 1.594, -0.308], [-1.754, 1.72, -1.309], [1.979, -2.469, 1.787], [0.334, -1.797, 1.803], [2.935, -0.974, 0.173], [1.374, 0.437, -0.993], [-0.476, 0.201, 1.304], [-0.362, 2.404, 0.118], [-2.334, 0.903, -1.731], [-2.024, 2.737, -1.606]],
 "forces": [[-85.7, -9.8, 41.9], [115.4, -3.3, -34.3], [-77.4, 70.5, -41.6], [28.1, 4.0, 5.2], [26.0, 35.3, 25.9], [-25.0, -35.9, -21.2], [-49.2, -59.9, -59.6], [23.2, 16.1, 39.1], [41.9, -40.7, 21.0], [23.1, 4.2, -17.5], [-59.0, -0.5, 12.2], [3.0, -13.8, 22.1], [1.4, -1.1, -14.3], [23.5, 44.7, 19.9], [9.7, 0.4, 1.6], [1.0, -10.0, -0.3]]}